Conformers, computed (gas phase, atoms numbered as in the SMILES, hydrogens last, ±0.4 kJ/mol)

**CSc1cccc(/C=C\CCN)c1**

conformer: shape, energy above the lowest (kJ/mol)
- 1: C1-S2-C3-C4 167°; C6-C7-C8-C9 -145°; C8-C9-C10-C11 -113°; C9-C10-C11-N12 64°; C10-C11-N12-H26 -63°, 0.0
- 2: C1-S2-C3-C4 -179°; C6-C7-C8-C9 -42°; C8-C9-C10-C11 115°; C9-C10-C11-N12 -64°; C10-C11-N12-H26 -178°, 4.8
- 3: C1-S2-C3-C4 -60°; C6-C7-C8-C9 -41°; C8-C9-C10-C11 115°; C9-C10-C11-N12 -64°; C10-C11-N12-H26 -177°, 8.4
- 4: C1-S2-C3-C4 -52°; C6-C7-C8-C9 -142°; C8-C9-C10-C11 -114°; C9-C10-C11-N12 63°; C10-C11-N12-H26 -65°, 9.3

**Cc1cc(S[C@H]2CCCC[C@H]2C)cc(C(N)=O)c1**

- 1: C3-C4-S5-C6 -114°; C4-S5-C6-C7 59°; C13-C14-C15-N16 19°; C14-C15-N16-H37 172°; S5 on C6 axial; C12 on C11 equatorial, 0.0
- 2: C3-C4-S5-C6 131°; C4-S5-C6-C7 -179°; C13-C14-C15-N16 -22°; C14-C15-N16-H37 -23°; S5 on C6 equatorial; C12 on C11 axial, 2.2
- 3: C3-C4-S5-C6 -118°; C4-S5-C6-C7 69°; C13-C14-C15-N16 159°; C14-C15-N16-H37 -22°; S5 on C6 equatorial; C12 on C11 axial, 3.4
- 4: C3-C4-S5-C6 -29°; C4-S5-C6-C7 175°; C13-C14-C15-N16 -20°; C14-C15-N16-H37 -172°; S5 on C6 equatorial; C12 on C11 axial, 3.9
- 5: C3-C4-S5-C6 -59°; C4-S5-C6-C7 141°; C13-C14-C15-N16 -159°; C14-C15-N16-H37 171°; S5 on C6 axial; C12 on C11 equatorial, 4.0

**CO[C@H]1C[C@H](CN)[C@]2(C#CC=O)N[C@]12N(C)C**

- 1: C1-O2-C3-C4 80°; C4-C5-C6-N7 171°; C5-C6-N7-H27 66°; N13-C14-N15-C16 -87°, 0.0
- 2: C1-O2-C3-C4 80°; C4-C5-C6-N7 -56°; C5-C6-N7-H27 -47°; N13-C14-N15-C16 143°, 2.5
- 3: C1-O2-C3-C4 82°; C4-C5-C6-N7 -180°; C5-C6-N7-H27 177°; N13-C14-N15-C16 -87°, 3.1
- 4: C1-O2-C3-C4 -44°; C4-C5-C6-N7 62°; C5-C6-N7-H27 -172°; N13-C14-N15-C16 145°, 8.4
- 5: C1-O2-C3-C4 -45°; C4-C5-C6-N7 62°; C5-C6-N7-H27 171°; N13-C14-N15-C16 -86°, 8.8

**CO[C@H]1C[C@H](CN)[C@@]2(C#CC=O)N[C@@]12N(C)C**

- 1: C1-O2-C3-C4 70°; C4-C5-C6-N7 -55°; C5-C6-N7-H27 80°; N13-C14-N15-C16 -154°, 0.0
- 2: C1-O2-C3-C4 -57°; C4-C5-C6-N7 -60°; C5-C6-N7-H27 162°; N13-C14-N15-C16 76°, 2.7
- 3: C1-O2-C3-C4 68°; C4-C5-C6-N7 164°; C5-C6-N7-H27 72°; N13-C14-N15-C16 78°, 4.3
- 4: C1-O2-C3-C4 177°; C4-C5-C6-N7 169°; C5-C6-N7-H27 58°; N13-C14-N15-C16 -14°; hydrogen bond N13-H···O2 2.23 Å, 6.9
- 5: C1-O2-C3-C4 71°; C4-C5-C6-N7 -60°; C5-C6-N7-H27 -67°; N13-C14-N15-C16 -160°, 10.3